Conformers, calculated (gas phase, atoms numbered as in the SMILES, hydrogens last, machine-learned potential, ±0.4 kJ/mol)

CC(=O)[C@H]1CCCC[C@H]2NCO[C@H]2C1

{"conformer": "1", "shape": "C1-C2-C4-C5 147°", "energy_above_the_lowest_kj_per_mol": 0.0}
{"conformer": "2", "shape": "C1-C2-C4-C5 146°", "energy_above_the_lowest_kj_per_mol": 0.5}
{"conformer": "3", "shape": "C1-C2-C4-C5 -81°", "energy_above_the_lowest_kj_per_mol": 3.1}
{"conformer": "4", "shape": "C1-C2-C4-C5 165°", "energy_above_the_lowest_kj_per_mol": 3.9}
{"conformer": "5", "shape": "C1-C2-C4-C5 -53°", "energy_above_the_lowest_kj_per_mol": 7.0}

CC(=O)[C@H]1CCCC[C@H]2NCO[C@@H]2C1

{"conformer": "1", "shape": "C1-C2-C4-C5 146°", "energy_above_the_lowest_kj_per_mol": 0.0}
{"conformer": "2", "shape": "C1-C2-C4-C5 -51°", "energy_above_the_lowest_kj_per_mol": 2.4}
{"conformer": "3", "shape": "C1-C2-C4-C5 146°", "energy_above_the_lowest_kj_per_mol": 2.8}
{"conformer": "4", "shape": "C1-C2-C4-C5 72°", "energy_above_the_lowest_kj_per_mol": 8.1}
{"conformer": "5", "shape": "C1-C2-C4-C5 153°", "energy_above_the_lowest_kj_per_mol": 8.8}

CC(=O)[C@H]1CCCC[C@@H]2NCO[C@H]2C1

{"conformer": "1", "shape": "C1-C2-C4-C5 152°", "energy_above_the_lowest_kj_per_mol": 0.0}
{"conformer": "2", "shape": "C1-C2-C4-C5 -71°", "energy_above_the_lowest_kj_per_mol": 2.2}
{"conformer": "3", "shape": "C1-C2-C4-C5 150°", "energy_above_the_lowest_kj_per_mol": 4.4}
{"conformer": "4", "shape": "C1-C2-C4-C5 90°", "energy_above_the_lowest_kj_per_mol": 5.3}
{"conformer": "5", "shape": "C1-C2-C4-C5 179°", "energy_above_the_lowest_kj_per_mol": 5.5}

CC(=O)[C@H]1CCCC[C@@H]2NCO[C@@H]2C1

{"conformer": "1", "shape": "C1-C2-C4-C5 -177°", "energy_above_the_lowest_kj_per_mol": 0.0}
{"conformer": "2", "shape": "C1-C2-C4-C5 154°", "energy_above_the_lowest_kj_per_mol": 3.7}
{"conformer": "3", "shape": "C1-C2-C4-C5 149°", "energy_above_the_lowest_kj_per_mol": 4.8}
{"conformer": "4", "shape": "C1-C2-C4-C5 156°", "energy_above_the_lowest_kj_per_mol": 10.1}

N#Cc1cccc(O[C@H]2C[C@@H](F)C[C@@H]2NN)n1

{"conformer": "1", "shape": "C6-C7-O8-C9 -178°; C7-O8-C9-C10 166°; C13-C14-N15-N16 172°; C14-N15-N16-H29 -24°", "energy_above_the_lowest_kj_per_mol": 0.0}
{"conformer": "2", "shape": "C6-C7-O8-C9 -175°; C7-O8-C9-C10 155°; C13-C14-N15-N16 -68°; C14-N15-N16-H29 -92°", "energy_above_the_lowest_kj_per_mol": 0.1}
{"conformer": "3", "shape": "C6-C7-O8-C9 -174°; C7-O8-C9-C10 77°; C13-C14-N15-N16 170°; C14-N15-N16-H29 89°", "energy_above_the_lowest_kj_per_mol": 2.6}
{"conformer": "4", "shape": "C6-C7-O8-C9 179°; C7-O8-C9-C10 74°; C13-C14-N15-N16 74°; C14-N15-N16-H29 31°", "energy_above_the_lowest_kj_per_mol": 2.7}
{"conformer": "5", "shape": "C6-C7-O8-C9 177°; C7-O8-C9-C10 167°; C13-C14-N15-N16 178°; C14-N15-N16-H29 20°", "energy_above_the_lowest_kj_per_mol": 4.7}

CN(c1nncs1)[C@H](O)P(C)C

{"conformer": "1", "shape": "C1-N2-C3-N4 155°; C1-N2-C8-O9 -102°; N2-C8-O9-H18 -61°; N2-C8-P10-C11 -68°; hydrogen bond O9-H···N4 2.00 Å", "energy_above_the_lowest_kj_per_mol": 0.0}
{"conformer": "2", "shape": "C1-N2-C3-N4 -177°; C1-N2-C8-O9 -142°; N2-C8-O9-H18 -51°; N2-C8-P10-C11 83°; hydrogen bond O9-H···N4 1.89 Å", "energy_above_the_lowest_kj_per_mol": 2.4}
{"conformer": "3", "shape": "C1-N2-C3-N4 11°; C1-N2-C8-O9 65°; N2-C8-O9-H18 -75°; N2-C8-P10-C11 -163°", "energy_above_the_lowest_kj_per_mol": 3.1}
{"conformer": "4", "shape": "C1-N2-C3-N4 -177°; C1-N2-C8-O9 48°; N2-C8-O9-H18 -84°; N2-C8-P10-C11 -61°", "energy_above_the_lowest_kj_per_mol": 3.4}
{"conformer": "5", "shape": "C1-N2-C3-N4 165°; C1-N2-C8-O9 -113°; N2-C8-O9-H18 -60°; N2-C8-P10-C11 40°; hydrogen bond O9-H···N4 1.97 Å", "energy_above_the_lowest_kj_per_mol": 8.6}